## Calculated conformers (gas phase, atoms numbered as in the SMILES, hydrogens last, from a machine-learned potential, ±0.1 kcal/mol)

### CC(C)/C=C/[C@@H](S[C@H]1Cc2nsc(C#N)c21)c1nn[nH]c1Br

conformer  shape                                                                                      relative energy (kcal/mol)
1          C1-C2-C4-C5 2°; C4-C5-C6-S7 111°; C5-C6-S7-C8 178°; C6-S7-C8-C9 150°; C5-C6-C17-N18 133°   0.00
2          C1-C2-C4-C5 0°; C4-C5-C6-S7 112°; C5-C6-S7-C8 -65°; C6-S7-C8-C9 -168°; C5-C6-C17-N18 -42°  0.11
3          C1-C2-C4-C5 2°; C4-C5-C6-S7 -7°; C5-C6-S7-C8 -179°; C6-S7-C8-C9 149°; C5-C6-C17-N18 130°   0.73
4          C1-C2-C4-C5 119°; C4-C5-C6-S7 108°; C5-C6-S7-C8 63°; C6-S7-C8-C9 164°; C5-C6-C17-N18 -48°  1.20
5          C1-C2-C4-C5 119°; C4-C5-C6-S7 -120°; C5-C6-S7-C8 62°; C6-S7-C8-C9 99°; C5-C6-C17-N18 -62°  1.38

### CC(C)/C=C\[C@@H](S[C@@H]1Cc2nsc(C#N)c21)c1nn[nH]c1Br

conformer  shape                                                                                         relative energy (kcal/mol)
1          C1-C2-C4-C5 114°; C4-C5-C6-S7 127°; C5-C6-S7-C8 -169°; C6-S7-C8-C9 56°; C5-C6-C17-N18 117°    0.00
2          C1-C2-C4-C5 -124°; C4-C5-C6-S7 112°; C5-C6-S7-C8 -55°; C6-S7-C8-C9 -164°; C5-C6-C17-N18 123°  1.13
3          C1-C2-C4-C5 125°; C4-C5-C6-S7 80°; C5-C6-S7-C8 57°; C6-S7-C8-C9 -87°; C5-C6-C17-N18 -38°      1.45
4          C1-C2-C4-C5 -117°; C4-C5-C6-S7 81°; C5-C6-S7-C8 56°; C6-S7-C8-C9 -88°; C5-C6-C17-N18 -38°     1.47
5          C1-C2-C4-C5 108°; C4-C5-C6-S7 110°; C5-C6-S7-C8 -63°; C6-S7-C8-C9 -79°; C5-C6-C17-N18 121°    1.98